Reaction enthalpies from bond strengths, computed (isolated molecules, 298.15 K, bond dissociation enthalpies in kJ/mol, machine-learned potential, ±2 kJ/mol)

O=C(O)N(Br)c1ccc([N+](=O)[O-])cc1 + S (hydrogen sulfide) -> O=[N+]([O-])c1ccc(S)cc1 + O=C(O)NBr; broken C-N in O=C(O)N(Br)c1ccc([N+](=O)[O-])cc1 395.6, S-H in S (hydrogen sulfide) 380.5; formed C-S in O=[N+]([O-])c1ccc(S)cc1 369.8, N-H in O=C(O)NBr 410.9; ΔH 776.1 - 780.7 = -4.6 kJ/mol

NC(N)C(=O)NCS + [H][H] (hydrogen) -> NCS + NC(N)C=O; broken N-C in NC(N)C(=O)NCS 417.7, H-H in [H][H] (hydrogen) 435.4; formed N-H in NCS 421.2, C-H in NC(N)C=O 374.5; ΔH 853.1 - 795.7 = 57.4 kJ/mol